## Conformers of CS(=O)(=O)c1nc(/C=N/O)[nH]c1CN(CCO)[C@]1(F)NNC[C@H]1Br (calculated, gas phase, atoms numbered as in the SMILES, hydrogens last, ±0.4 kJ/mol)

conformer: shape, energy above the lowest (kJ/mol)
1: C1-S2-C5-N6 39°; N6-C7-C8-N9 180°; C8-N9-O10-H29 179°; N11-C12-C13-N14 69°; C12-C13-N14-C15 48°; hydrogen bond O17-H···O3 2.05 Å, 0.00
2: C1-S2-C5-N6 56°; N6-C7-C8-N9 -179°; C8-N9-O10-H29 -178°; N11-C12-C13-N14 5°; C12-C13-N14-C15 81°; hydrogen bond N11-H···O17 1.90 Å, 12.41
3: C1-S2-C5-N6 -60°; N6-C7-C8-N9 180°; C8-N9-O10-H29 180°; N11-C12-C13-N14 -67°; C12-C13-N14-C15 -70°, 34.54
4: C1-S2-C5-N6 -57°; N6-C7-C8-N9 4°; C8-N9-O10-H29 180°; N11-C12-C13-N14 83°; C12-C13-N14-C15 152°, 35.96